# Geometry and vibrations (calculated, isolated molecules, Å, at the energy minimum)

## C[S@](=O)NC(=S)NC1CC1, C5H10N2OS2

Frequencies (harmonic, cm-1): 51, 69, 97, 110, 120, 171, 221, 275, 286, 342, 357, 412, 458, 494, 531, 553, 649, 695, 760, 781, 842, 850, 920, 949, 974, 990, 1022, 1064, 1092, 1139, 1142, 1190, 1207, 1228, 1262, 1312, 1328, 1401, 1452, 1464, 1467, 1477, 1511, 1532, 3047, 3137, 3151, 3158, 3159, 3168, 3244, 3257, 3535, 3621
Zero-point energy: 4.260 eV
Entropy at 298.15 K (vibrations below 60 cm^-1 counted as 60): 446.6 J/(mol K)
Rotational constants (GHz): 1.431, 0.655, 0.487

20
C[S@](=O)NC(=S)NC1CC1
H -0.376 -3.236 -1.332
H 2.000 0.799 -0.413
N 0.668 0.617 1.244
C 1.235 1.328 0.143
S -0.643 -1.346 2.442
C -0.155 -0.450 1.129
H 1.057 3.236 1.227
H -0.625 -3.464 0.441
H 1.056 0.740 2.164
C 1.398 2.806 0.298
H 2.280 3.256 -0.128
H -0.679 2.344 -0.308
O -2.254 -1.360 -1.850
H 0.513 2.356 -1.695
N -0.548 -0.752 -0.137
H -1.857 -4.042 -0.725
H -0.376 -0.099 -0.892
S -1.945 -1.714 -0.457
C 0.348 2.271 -0.632
C -1.099 -3.288 -0.522

## C[S@](=O)NC(=S)NCC(=O)O, C4H8N2O3S2

Frequencies (harmonic, cm-1): 34, 45, 58, 76, 97, 153, 209, 220, 222, 258, 284, 368, 447, 464, 497, 520, 574, 634, 646, 651, 658, 702, 792, 847, 911, 954, 977, 1020, 1153, 1168, 1200, 1210, 1246, 1299, 1333, 1340, 1434, 1458, 1469, 1479, 1494, 1576, 1828, 3047, 3052, 3094, 3157, 3167, 3489, 3577, 3773
Zero-point energy: 3.742 eV
Entropy at 298.15 K (vibrations below 60 cm^-1 counted as 60): 475.0 J/(mol K)
Rotational constants (GHz): 1.135, 0.508, 0.358

19
C[S@](=O)NC(=S)NCC(=O)O
O -1.674 0.988 -2.365
C 0.149 -1.105 0.542
O 0.279 2.164 0.807
H 1.190 -0.774 2.220
N 0.714 -0.264 1.490
S 1.395 1.235 1.007
H 1.253 1.528 3.353
C -1.087 -1.192 -1.539
H -0.379 -1.837 -2.060
N -0.447 -0.468 -0.476
C 2.068 1.563 2.633
H 2.491 2.563 2.584
H -2.607 -0.143 -4.122
C -1.682 -0.206 -2.506
H -1.878 -1.844 -1.161
S 0.211 -2.750 0.721
O -2.238 -0.831 -3.553
H 2.848 0.840 2.864
H -0.605 0.534 -0.438

## C[S@](=O)NC(=S)NS(C)(=O)=O, C3H8N2O3S3

Frequencies (harmonic, cm-1): 52, 59, 67, 100, 128, 194, 230, 238, 251, 298, 314, 338, 367, 376, 420, 516, 532, 552, 615, 649, 704, 712, 775, 777, 870, 924, 958, 977, 991, 1001, 1150, 1166, 1217, 1279, 1340, 1376, 1412, 1454, 1459, 1464, 1470, 1475, 1504, 3046, 3047, 3152, 3154, 3169, 3174, 3429, 3565
Zero-point energy: 3.626 eV
Entropy at 298.15 K (vibrations below 60 cm^-1 counted as 60): 470.0 J/(mol K)
Rotational constants (GHz): 1.077, 0.552, 0.439

19
C[S@](=O)NC(=S)NS(C)(=O)=O
H -0.062 -3.157 -1.690
N -0.082 1.729 -0.962
O 1.353 -1.567 1.126
O -1.763 3.048 0.241
H 0.269 0.565 1.677
H -0.818 -2.792 -0.098
C 0.102 -3.050 -0.621
S 2.371 1.010 -1.634
S -1.207 1.741 0.270
H -0.665 -0.578 -0.672
H -0.950 1.532 2.559
H 0.520 -3.962 -0.203
H 0.452 2.350 1.809
O -2.027 0.580 0.106
S 1.316 -1.764 -0.329
H 0.305 2.646 -1.148
C 0.832 0.697 -1.175
N 0.304 -0.553 -0.985
C -0.248 1.523 1.729

## C[S@](=O)NC(=S)N[Si](C)(C)C, C5H14N2OS2Si

Frequencies (harmonic, cm-1): 31, 44, 71, 84, 97, 127, 131, 147, 164, 185, 200, 208, 223, 230, 272, 281, 336, 382, 403, 515, 555, 612, 628, 664, 685, 686, 707, 708, 716, 780, 784, 824, 862, 870, 875, 937, 963, 988, 1159, 1177, 1289, 1292, 1298, 1310, 1342, 1450, 1455, 1456, 1462, 1463, 1468, 1472, 1477, 1483, 1488, 3027, 3031, 3032, 3048, 3109, 3110, 3111, 3113, 3138, 3140, 3154, 3172, 3526, 3536
Zero-point energy: 5.317 eV
Entropy at 298.15 K (vibrations below 60 cm^-1 counted as 60): 534.1 J/(mol K)
Rotational constants (GHz): 1.120, 0.408, 0.353

25
C[S@](=O)NC(=S)N[Si](C)(C)C
H 4.142 3.083 0.582
H 0.553 2.766 1.417
S 2.171 2.004 -0.075
C -1.698 -2.268 1.064
C -2.447 -0.646 -1.455
H -3.113 -0.024 -0.860
O 1.907 2.959 -1.153
H -2.346 -3.087 0.749
C -0.199 1.021 0.777
S -1.671 1.362 1.453
N 0.071 -0.080 0.053
H 3.391 2.226 1.966
H -2.266 -1.611 1.719
H 1.027 -0.168 -0.264
Si -1.076 -1.350 -0.424
H -3.030 -1.458 -1.894
N 0.861 1.900 0.989
H -0.870 -2.694 1.633
C 3.214 2.860 1.101
H 0.856 -2.840 -0.884
H -2.048 -0.040 -2.269
C 0.011 -2.456 -1.458
H -0.558 -3.316 -1.815
H 0.401 -1.934 -2.333
H 2.718 3.789 1.381

## C[S@](=O)NC(=S)Nc1ccccc1, C8H10N2OS2

Frequencies (harmonic, cm-1): 33, 39, 57, 86, 108, 149, 213, 223, 271, 306, 338, 356, 400, 414, 468, 481, 502, 542, 614, 623, 635, 695, 710, 754, 778, 850, 861, 924, 946, 951, 974, 991, 1009, 1019, 1048, 1102, 1144, 1175, 1196, 1215, 1250, 1311, 1322, 1328, 1361, 1452, 1463, 1480, 1481, 1524, 1544, 1638, 1651, 3045, 3157, 3166, 3187, 3191, 3199, 3206, 3216, 3533, 3619
Zero-point energy: 4.744 eV
Entropy at 298.15 K (vibrations below 60 cm^-1 counted as 60): 481.8 J/(mol K)
Rotational constants (GHz): 1.050, 0.370, 0.301

23
C[S@](=O)NC(=S)Nc1ccccc1
C -1.766 -1.814 1.381
N 1.470 0.140 -0.455
H -2.424 1.851 0.356
H -0.060 2.275 1.337
O 2.770 -1.804 -1.307
N 0.095 1.365 0.937
C 3.024 0.475 -2.550
C 1.288 1.252 0.297
C -0.956 0.417 0.972
C -3.296 -0.085 0.707
S 3.017 -0.392 -0.985
H 0.771 -0.591 -0.509
C -0.717 -0.902 1.356
H 2.975 1.542 -2.350
H 3.958 0.214 -3.044
H 2.171 0.124 -3.124
H -4.297 0.238 0.461
C -2.249 0.826 0.652
C -3.056 -1.409 1.059
H -3.870 -2.119 1.087
H 0.278 -1.206 1.650
H -1.574 -2.836 1.671
S 2.448 2.439 0.401

## C[S@](=O)NC(N)=S, C2H6N2OS2

Frequencies (harmonic, cm-1): 59, 94, 164, 215, 262, 312, 356, 447, 463, 480, 513, 629, 642, 703, 789, 846, 955, 974, 1062, 1152, 1258, 1334, 1402, 1456, 1468, 1476, 1651, 3048, 3158, 3168, 3531, 3579, 3706
Zero-point energy: 2.563 eV
Entropy at 298.15 K (vibrations below 60 cm^-1 counted as 60): 381.0 J/(mol K)
Rotational constants (GHz): 4.118, 1.043, 0.865

13
C[S@](=O)NC(N)=S
N -0.218 -0.187 -0.579
H 2.351 -1.349 1.521
S -1.582 0.731 -2.654
H 0.932 -2.143 0.777
H 0.154 -0.788 -1.301
C 1.671 -1.353 0.672
O -0.005 0.224 1.935
C -1.114 0.747 -1.070
S 0.823 0.222 0.722
N -1.555 1.623 -0.150
H 2.236 -1.439 -0.255
H -2.250 2.279 -0.453
H -1.443 1.431 0.835